**Computed bond strengths (isolated molecules, 298.15 K, machine-learned potential, ±2 kJ/mol)**

C=CC(CC(=O)O)SC=CC1CCC1

bond  radicals formed                                   bond dissociation enthalpy (kJ/mol)
C-H   [CH]=CC(CC(=O)O)SC=CC1CCC1 + [H] (hydrogen atom)  464
C-O   C=CC(C[C]=O)SC=CC1CCC1 + [OH] (hydroxyl radical)  459
C-H   C=[C]C(CC(=O)O)SC=CC1CCC1 + [H] (hydrogen atom)   458
O-H   C=CC(CC([O])=O)SC=CC1CCC1 + [H] (hydrogen atom)   458
C-H   C=CC(CC(=O)O)SC=[C]C1CCC1 + [H] (hydrogen atom)   443
C-H   C=CC(CC(=O)O)S[C]=CC1CCC1 + [H] (hydrogen atom)   432
C-C   [CH]=CSC(C=C)CC(=O)O + [CH]1CCC1                  428
C-H   C=CC(CC(=O)O)SC=CC1[CH]CC1 + [H] (hydrogen atom)  423
C-H   C=CC(CC(=O)O)SC=CC1C[CH]C1 + [H] (hydrogen atom)  421
C-C   [CH]=C (vinyl radical) + O=C(O)C[CH]SC=CC1CCC1    394
C-H   C=CC([CH]C(=O)O)SC=CC1CCC1 + [H] (hydrogen atom)  386
C-C   [CH2]C(C=C)SC=CC1CCC1 + O=[C]O                    383
C-S   C=CC([S])CC(=O)O + [CH]=CC1CCC1                   362
C-H   C=CC(CC(=O)O)SC=C[C]1CCC1 + [H] (hydrogen atom)   343
C-H   C=C[C](CC(=O)O)SC=CC1CCC1 + [H] (hydrogen atom)   340
C-C   C=C[CH]SC=CC1CCC1 + [CH2]C(=O)O                   282
C-S   C=C[CH]CC(=O)O + [S]C=CC1CCC1                     214

CSc1cncc(O)c1N

bond  radicals formed                           bond dissociation enthalpy (kJ/mol)
C-O   CSc1cnc[c]c1N + [OH] (hydroxyl radical)   465
C-N   CSc1[c]c(O)cnc1 + [NH2] (amino radical)   458
C-H   CSc1[c]ncc(O)c1N + [H] (hydrogen atom)    454
C-H   CSc1cn[c]c(O)c1N + [H] (hydrogen atom)    445
C-H   [CH2]Sc1cncc(O)c1N + [H] (hydrogen atom)  398
C-S   C[S] + Nc1[c]cncc1O                       374
N-H   CSc1cncc(O)c1[NH] + [H] (hydrogen atom)   372
O-H   CSc1cncc([O])c1N + [H] (hydrogen atom)    337
C-S   [CH3] (methyl radical) + Nc1c(O)cncc1[S]  267